Computed proton affinities (gas phase, 298.15 K, ±0.5 kcal/mol)

CC(C)(CCl)C(=O)O

ion formed: atom, proton affinity (kcal/mol)
CC(C)(CCl)C(O)=[OH+]: O, 196.7

CC(C)(CCl)C(N)=O

CC(C)(CCl)C(N)=[OH+]: O, 212.1